Reaction energies (computed, gas phase, 298.15 K, from a machine-learned potential, ±4 kJ/mol):

reaction	reaction enthalpy (kJ/mol)
Nc1ccc(-c2cc(CCl)[nH]n2)cc1 + chlorine, ClCl -> Nc1ccc(-c2cc(C(Cl)Cl)[nH]n2)cc1 + hydrogen chloride, Cl	-105
Nc1ccc(-c2cc(OC(F)(F)F)n[nH]2)cc1 + chlorine, ClCl -> Nc1ccc(-c2cc(OC(F)(F)F)n[nH]2)cc1Cl + hydrogen chloride, Cl	-125
Nc1ccc(-c2ccn[nH]2)cc1 + nitric acid, O[N+](=O)[O-] -> Nc1ccc(-c2cc([N+](=O)[O-])n[nH]2)cc1 + water, O	-114
O=C(O)Cc1cc(-c2ccc(F)cc2)[nH]n1 + nitric acid, O[N+](=O)[O-] -> O=C(O)Cc1cc(-c2ccc(F)cc2[N+](=O)[O-])[nH]n1 + water, O	-104
O=C(O)Cc1cc(CCO)[nH]n1 + methane, C -> CCc1cc(CCO)[nH]n1 + formic acid, O=CO	41
O=C(O)Cc1cc(F)n[nH]1 + chlorine, ClCl -> O=C(O)C(Cl)c1cc(F)n[nH]1 + hydrogen chloride, Cl	-97
O=C(O)Cc1cc(OC(F)(F)F)[nH]n1 + methylamine, CN -> CNC(=O)Cc1cc(OC(F)(F)F)[nH]n1 + water, O	-33
O=C(O)Cc1cc[nH]n1 + nitric acid, O[N+](=O)[O-] -> O=C(O)Cc1cc([N+](=O)[O-])[nH]n1 + water, O	-110